Computed isomers (gas phase, 298.15 K):

**C15H26N2O3 (±0.3 kcal/mol)**

| isomer | ΔH relative to the lowest isomer listed (kcal/mol) |
| --- | --- |
| CCO[C@H]1CN(C)C[C@H]1C(=O)N[C@@H]1[C@@H]2CC[C@@H]2C[C@H]1O | 0.0 |
| CCO[C@H]1CN(C)C[C@@H]1C(=O)N[C@H]1[C@@H]2CC[C@H]2C[C@@H]1O | 17.5 |
| CCO[C@H]1CN(C)C[C@@H]1C(=O)N[C@H]1[C@H]2CC[C@@H]2C[C@H]1O | 19.3 |

**C9H10F4N2O3 (±0.8 kcal/mol)**

| isomer | ΔH relative to the lowest isomer listed (kcal/mol) |
| --- | --- |
| Nc1c(F)ncc(OCOC(F)(F)F)c1CCO | 0.0 |
| OC[C@H]1OC[C@@H](C(F)F)c2nnoc2[C@H]1C(F)F | 47.5 |

**C15H27NO3 (±0.3 kcal/mol)**

| isomer | ΔH relative to the lowest isomer listed (kcal/mol) |
| --- | --- |
| COC(=O)[C@H]1CCC[C@H]2OC[C@@H](N(C)C)CC[C@@H]2C1 | 0.0 |
| COC(=O)[C@H]1CCC[C@H]2OC[C@H](N(C)C)CC[C@@H]2C1 | 0.9 |
| COC(=O)[C@H]1CCC[C@H]2OC[C@H](N(C)C)CC[C@H]2C1 | 1.3 |
| COC(=O)[C@H]1CCC[C@@H]2OC[C@H](N(C)C)CC[C@@H]2C1 | 3.8 |

**C4H9BN3O3P (±0.2 kcal/mol)**

| isomer | ΔH relative to the lowest isomer listed (kcal/mol) |
| --- | --- |
| C[C@H](B(O)O)[P@@](C)c1nnon1 | 0.0 |
| C[C@H](B(O)O)[P@](C)c1nnon1 | 0.7 |

**C5H9N (±0.16 kcal/mol)**

| isomer | ΔH relative to the lowest isomer listed (kcal/mol) |
| --- | --- |
| C/C=C/C=C/N | 0.0 |
| C/C=C/C=C\N | 0.3 |
| C/C=C\C=C\N | 0.8 |
| C/C=C\C=C/N | 1.1 |

**C5H8O2Si (±0.4 kcal/mol)**

| isomer | ΔH relative to the lowest isomer listed (kcal/mol) |
| --- | --- |
| CO[SiH2]c1ccco1 | 0.0 |
| C#C[SiH2]OC[C@H]1CO1 | 47.4 |